## Bond dissociation enthalpies, computed (gas phase, 298.15 K, machine-learned potential, ±2 kJ/mol)

### N#CC1CCC(=O)C(Cl)C1

bond	radicals formed	bond dissociation enthalpy (kJ/mol)
C-Cl	N#CC1C[CH]C(=O)CC1 + [Cl]	312.7
C-H	N#CC1CCC(=O)[C](Cl)C1 + [H]	370.5
C-H	N#C[C]1CCC(=O)C(Cl)C1 + [H]	382.8
C-H	N#CC1C[CH]C(=O)C(Cl)C1 + [H]	386.8
C-H	N#CC1[CH]C(Cl)C(=O)CC1 + [H]	415.3
C-H	N#CC1[CH]CC(=O)C(Cl)C1 + [H]	418.2
C-C	[C]#N + O=C1CC[CH]CC1Cl	497.2

### N#CC1CCC(=O)C(F)C1

bond	radicals formed	bond dissociation enthalpy (kJ/mol)
C-H	N#CC1CCC(=O)[C](F)C1 + [H]	373.8
C-H	N#C[C]1CCC(=O)C(F)C1 + [H]	382.4
C-H	N#CC1C[CH]C(=O)C(F)C1 + [H]	387.6
C-H	N#CC1[CH]CC(=O)C(F)C1 + [H]	419.0
C-H	N#CC1[CH]C(F)C(=O)CC1 + [H]	422.5
C-F	N#CC1C[CH]C(=O)CC1 + [F]	430.3
C-C	[C]#N + O=C1CC[CH]CC1F	496.9

### N#CC1CCC(=O)C(N)C1

bond	radicals formed	bond dissociation enthalpy (kJ/mol)
C-H	N#CC1CCC(=O)[C](N)C1 + [H]	315.7
C-N	N#CC1C[CH]C(=O)CC1 + [NH2]	334.5
C-H	N#C[C]1CCC(=O)C(N)C1 + [H]	382.1
C-H	N#CC1C[CH]C(=O)C(N)C1 + [H]	390.3
C-H	N#CC1[CH]CC(=O)C(N)C1 + [H]	420.0
C-H	N#CC1[CH]C(N)C(=O)CC1 + [H]	421.0
N-H	N#CC1CCC(=O)C([NH])C1 + [H]	422.4
C-C	[C]#N + NC1C[CH]CCC1=O	499.5

### N#CC1CCC(=O)C(O)C1

bond	radicals formed	bond dissociation enthalpy (kJ/mol)
C-H	N#CC1CCC(=O)[C](O)C1 + [H]	331.0
C-O	N#CC1C[CH]C(=O)CC1 + [OH]	377.0
C-H	N#C[C]1CCC(=O)C(O)C1 + [H]	381.9
C-H	N#CC1C[CH]C(=O)C(O)C1 + [H]	392.6
C-H	N#CC1[CH]CC(=O)C(O)C1 + [H]	420.4
C-H	N#CC1[CH]C(O)C(=O)CC1 + [H]	423.4
O-H	N#CC1CCC(=O)C([O])C1 + [H]	462.3
C-C	[C]#N + O=C1CC[CH]CC1O	497.3

### N#CC1CCC(=O)CC1

bond	radicals formed	bond dissociation enthalpy (kJ/mol)
C-H	N#C[C]1CCC(=O)CC1 + [H]	383.0
C-H	N#CC1C[CH]C(=O)CC1 + [H]	386.8
C-H	N#CC1[CH]CC(=O)CC1 + [H]	418.6
C-C	[C]#N + O=C1CC[CH]CC1	501.4

### NC(=O)C1CC(Br)CCC1=O

bond	radicals formed	bond dissociation enthalpy (kJ/mol)
C-Br	NC(=O)C1C[CH]CCC1=O + [Br]	299.4
C-C	N[C]=O + O=C1[CH]CC(Br)CC1	334.6
C-H	NC(=O)[C]1CC(Br)CCC1=O + [H]	363.6
C-H	NC(=O)C1CC(Br)C[CH]C1=O + [H]	378.6
C-H	NC(=O)C1[CH]C(Br)CCC1=O + [H]	402.5
C-H	NC(=O)C1CC(Br)[CH]CC1=O + [H]	403.1
C-H	NC(=O)C1C[C](Br)CCC1=O + [H]	412.4
C-N	[NH2] + O=[C]C1CC(Br)CCC1=O	426.0
N-H	[NH]C(=O)C1CC(Br)CCC1=O + [H]	473.8